## Conformers (calculated, isolated molecules, atoms numbered as in the SMILES, hydrogens last, machine-learned potential, ±0.4 kJ/mol)

### CC(=O)OC[C@@H](O)[C@@H](O)[Si](C)(C)C

conformer	shape	relative energy (kJ/mol)
1	C1-C2-O4-C5 -178°; C2-O4-C5-C6 -98°; O4-C5-C6-O7 -61°; C5-C6-O7-H20 57°; C5-C6-C8-O9 59°; hydrogen bond O9-H···O3 1.98 Å	0.00
2	C1-C2-O4-C5 -178°; C2-O4-C5-C6 88°; O4-C5-C6-O7 57°; C5-C6-O7-H20 -43°; C5-C6-C8-O9 -62°	3.34
3	C1-C2-O4-C5 179°; C2-O4-C5-C6 177°; O4-C5-C6-O7 54°; C5-C6-O7-H20 -46°; C5-C6-C8-O9 -64°	4.94
4	C1-C2-O4-C5 -177°; C2-O4-C5-C6 -75°; O4-C5-C6-O7 89°; C5-C6-O7-H20 -36°; C5-C6-C8-O9 64°; hydrogen bond O7-H···O3 1.86 Å	5.30
5	C1-C2-O4-C5 -179°; C2-O4-C5-C6 172°; O4-C5-C6-O7 -179°; C5-C6-O7-H20 163°; C5-C6-C8-O9 -172°; hydrogen bond O7-H···O9 2.18 Å	14.37

### CC(=O)OC[C@@H](O)[C@H](O)[Si](C)(C)C

conformer	shape	relative energy (kJ/mol)
1	C1-C2-O4-C5 -175°; C2-O4-C5-C6 -76°; O4-C5-C6-O7 91°; C5-C6-O7-H20 -37°; C5-C6-C8-O9 -53°; hydrogen bond O7-H···O3 1.87 Å	0.00
2	C1-C2-O4-C5 173°; C2-O4-C5-C6 73°; O4-C5-C6-O7 -91°; C5-C6-O7-H20 42°; C5-C6-C8-O9 -177°; hydrogen bond O7-H···O3 1.87 Å; hydrogen bond O9-H···O7 2.11 Å	0.95
3	C1-C2-O4-C5 -176°; C2-O4-C5-C6 72°; O4-C5-C6-O7 -90°; C5-C6-O7-H20 30°; C5-C6-C8-O9 -76°; hydrogen bond O7-H···O3 1.86 Å	4.22
4	C1-C2-O4-C5 178°; C2-O4-C5-C6 86°; O4-C5-C6-O7 57°; C5-C6-O7-H20 -43°; C5-C6-C8-O9 -55°	4.87
5	C1-C2-O4-C5 178°; C2-O4-C5-C6 179°; O4-C5-C6-O7 56°; C5-C6-O7-H20 -46°; C5-C6-C8-O9 -56°	5.53